Calculated positions (Å), a molecule relaxed and distorted. Atoms in the order of the SMILES, hydrogens last

N[C@@H]1C(=O)NC(=O)[C@H]1Oc1ccccc1:

6.347 eV higher:
atom,x (Å),y (Å),z (Å)
N1,-0.229,-1.006,3.015
C2,-0.199,0.393,2.451
C3,-1.057,1.567,2.941
O4,-1.306,1.525,4.112
N5,-1.458,2.243,1.845
C6,-1.061,1.867,0.717
O7,-1.168,2.560,-0.333
C8,-0.243,0.559,0.886
O9,0.969,0.242,0.182
C10,0.623,-0.289,-1.099
C11,-0.358,-0.366,-1.843
C12,-0.567,-0.892,-3.182
C13,0.666,-1.591,-3.598
C14,1.966,-1.488,-2.835
C15,1.991,-0.903,-1.542
H16,0.576,-1.374,2.833
H17,-0.328,-0.790,3.935
H18,1.041,0.863,2.437
H19,-1.938,3.071,2.017
H20,-1.144,-0.328,0.909
H21,-1.354,0.191,-1.499
H22,-1.384,-0.834,-3.680
H23,0.756,-2.041,-4.520
H24,2.837,-2.029,-3.312
H25,2.791,-0.827,-0.864

Relaxed:
atom,x (Å),y (Å),z (Å)
N1,-0.260,-0.853,3.029
C2,-0.050,0.425,2.390
C3,-0.996,1.466,2.967
O4,-1.322,1.582,4.119
N5,-1.400,2.272,1.920
C6,-0.982,1.831,0.673
O7,-1.119,2.425,-0.362
C8,-0.358,0.448,0.899
O9,0.812,0.227,0.158
C10,0.698,-0.341,-1.089
C11,-0.467,-0.334,-1.845
C12,-0.464,-0.946,-3.097
C13,0.685,-1.544,-3.595
C14,1.850,-1.528,-2.832
C15,1.860,-0.932,-1.581
H16,0.545,-1.451,2.909
H17,-0.394,-0.708,4.023
H18,0.960,0.839,2.514
H19,-1.945,3.110,2.050
H20,-1.116,-0.312,0.682
H21,-1.352,0.176,-1.497
H22,-1.370,-0.937,-3.686
H23,0.676,-2.011,-4.569
H24,2.752,-1.987,-3.210
H25,2.751,-0.916,-0.971